## Enthalpies of isomers (calculated, gas phase, 298.15 K)

### C8H8N2O2 (±2 kJ/mol)

| isomer | relative enthalpy (kJ/mol) |
| --- | --- |
| NC(=O)c1cccc(C(N)=O)c1 | 0.0 |
| NC(=O)c1ccc(C(N)=O)cc1 | 2.6 |
| NC(=O)c1ccccc1C(N)=O | 6.5 |
| CC(=O)c1cncc(C(N)=O)c1 | 79.3 |
| OCc1nc2ccc(O)cc2[nH]1 | 102.2 |
| CC(=O)Nc1cncc(C=O)c1 | 116.9 |
| CCc1cc(C#N)oc1C(N)=O | 143.7 |
| C#CCc1cc(NC(C)=O)no1 | 383.1 |

### C5H7FO2 (±0.8 kJ/mol)

| isomer | relative enthalpy (kJ/mol) |
| --- | --- |
| O=C(O)C/C=C/CF | 0.0 |
| O=C(O)C/C=C\CF | 7.0 |

### C10H16ClF3N2OS (±1.2 kJ/mol)

| isomer | relative enthalpy (kJ/mol) |
| --- | --- |
| CO[C@H]1C[C@H](S)[C@]1(Cl)NCN1CC[C@@H]1C(F)(F)F | 0.0 |
| CO[C@H]1C[C@H](S)[C@]1(Cl)NCN1CC[C@H]1C(F)(F)F | 1.3 |
| CO[C@H]1C[C@H](S)[C@@]1(Cl)NCN1CC[C@@H]1C(F)(F)F | 2.5 |
| CO[C@H]1C[C@H](S)[C@@]1(Cl)NCN1CC[C@H]1C(F)(F)F | 5.1 |

### C9H8O2 (±0.9 kJ/mol)

| isomer | relative enthalpy (kJ/mol) |
| --- | --- |
| C#CCC(=O)/C(C=O)=C\C=C | 0.0 |
| C#CCC(=O)/C(C=O)=C/C=C | 6.3 |